# Geometry and vibrations (calculated, isolated molecules, Å, at the energy minimum)

## FC(F)c1cc[nH]c1, C5H5F2N

Vibrational wavenumbers, cm⁻¹: 30, 159, 195, 378, 461, 504, 572, 636, 640, 716, 784, 838, 866, 907, 984, 1072, 1088, 1099, 1127, 1161, 1267, 1314, 1384, 1409, 1453, 1478, 1534, 1626, 3094, 3259, 3280, 3286, 3695
Zero-point energy: 60.5 kcal/mol
Entropy at 298.15 K (vibrations below 60 cm^-1 counted as 60): 346.2 J/(mol K)
Rotational constants (GHz): 4.726, 1.469, 1.181

13
FC(F)c1cc[nH]c1 C5H5F2N
C -0.445 1.037 1.457
H -1.599 -1.377 -0.399
C -0.992 -0.605 0.035
H -0.589 1.713 2.280
C 0.258 -0.157 -0.309
N -1.408 0.127 1.108
F 0.416 -1.634 -2.109
C 0.609 0.884 0.595
H -2.291 0.017 1.569
H 2.039 -1.107 -1.099
C 1.092 -0.675 -1.418
F 1.391 0.318 -2.305
H 1.518 1.459 0.596

## FC(F)c1ccc(/C=C\c2ccc[nH]2)cc1, C13H11F2N

Vibrational wavenumbers, cm⁻¹: 14, 29, 40, 63, 129, 134, 192, 205, 250, 289, 367, 412, 444, 460, 514, 527, 553, 593, 622, 626, 648, 673, 717, 733, 741, 756, 817, 832, 859, 865, 882, 896, 913, 972, 980, 985, 998, 1040, 1053, 1104, 1111, 1115, 1140, 1145, 1180, 1204, 1244, 1258, 1263, 1312, 1328, 1339, 1392, 1405, 1417, 1439, 1458, 1472, 1494, 1552, 1590, 1614, 1664, 1683, 3085, 3155, 3175, 3185, 3186, 3203, 3212, 3245, 3258, 3276, 3667
Zero-point energy: 132.1 kcal/mol
Entropy at 298.15 K (vibrations below 60 cm^-1 counted as 60): 488.8 J/(mol K)
Rotational constants (GHz): 1.104, 0.260, 0.226

27
FC(F)c1ccc(/C=C\c2ccc[nH]2)cc1 C13H11F2N
C -2.414 0.683 1.315
C 2.246 -0.542 -1.171
N 1.261 -1.424 -0.802
H 4.319 -0.893 -1.773
C -2.524 1.398 0.127
H -3.810 1.054 2.944
F -3.513 -0.884 2.676
C -1.384 1.721 -0.597
C 3.057 -2.656 -1.225
H 2.924 1.356 -1.822
C 1.739 -2.702 -0.832
H 3.708 -3.504 -1.342
H 0.326 -1.163 -0.548
C 2.095 0.891 -1.303
F -4.742 0.348 1.348
C -3.631 0.355 2.127
C -0.018 0.638 1.056
C -1.155 0.312 1.782
C 3.375 -1.296 -1.446
H -1.475 2.270 -1.525
H 0.958 0.355 1.425
H 1.109 -3.534 -0.574
H -1.065 -0.235 2.711
C -0.116 1.332 -0.156
H 1.147 2.737 -1.230
H -3.499 1.689 -0.236
C 1.084 1.698 -0.930

## FC(F)c1ccc(CCCc2ccccc2)cn1, C15H15F2N

Vibrational wavenumbers, cm⁻¹: 5, 17, 31, 43, 63, 85, 112, 176, 214, 225, 297, 311, 356, 378, 393, 413, 415, 482, 490, 542, 568, 594, 624, 628, 661, 712, 748, 759, 778, 797, 833, 860, 862, 874, 890, 931, 956, 990, 995, 998, 1006, 1019, 1021, 1047, 1051, 1080, 1086, 1108, 1121, 1152, 1169, 1175, 1189, 1200, 1232, 1238, 1264, 1286, 1300, 1324, 1326, 1352, 1368, 1382, 1383, 1392, 1408, 1432, 1484, 1489, 1495, 1497, 1534, 1539, 1620, 1632, 1649, 1654, 3032, 3038, 3042, 3073, 3085, 3090, 3136, 3168, 3168, 3172, 3177, 3186, 3195, 3207, 3209
Zero-point energy: 168.4 kcal/mol
Entropy at 298.15 K (vibrations below 60 cm^-1 counted as 60): 532.8 J/(mol K)
Rotational constants (GHz): 0.927, 0.187, 0.169

33
FC(F)c1ccc(CCCc2ccccc2)cn1 C15H15F2N
F -5.375 0.671 0.022
H 2.442 1.770 0.772
C 3.701 -2.150 0.552
C -1.135 0.067 -1.286
C 1.367 1.582 0.771
C -1.477 2.253 -0.411
H 0.896 2.462 1.215
F -5.304 1.408 -2.026
N -2.448 -0.164 -1.397
H -3.559 2.788 -0.232
H 0.923 -3.995 -0.032
H 1.401 0.572 -1.133
C -4.733 0.518 -1.169
H 4.778 -2.205 0.481
H 3.388 -4.131 -0.220
H -1.103 3.196 -0.033
C 1.708 -0.902 1.140
H -0.020 0.213 1.695
H 1.205 2.312 -1.244
C 0.901 1.428 -0.679
H -0.482 -0.738 -1.601
C 3.098 -0.996 1.038
C -2.839 2.035 -0.519
C -3.270 0.809 -1.017
C -0.587 1.250 -0.799
H -4.907 -0.489 -1.538
C 1.060 0.362 1.643
C 0.939 -1.997 0.751
H 1.398 0.567 2.660
H -0.140 -1.942 0.830
C 1.538 -3.156 0.264
C 2.921 -3.234 0.160
H 3.714 -0.160 1.344

## FC(F)c1ccc(Cl)cn1, C6H4ClF2N

Vibrational wavenumbers, cm⁻¹: 7, 81, 167, 212, 276, 348, 382, 434, 476, 555, 598, 641, 739, 777, 858, 864, 944, 990, 1036, 1091, 1121, 1137, 1150, 1248, 1279, 1316, 1382, 1398, 1412, 1520, 1615, 1631, 3137, 3197, 3207, 3220
Zero-point energy: 57.8 kcal/mol
Entropy at 298.15 K (vibrations below 60 cm^-1 counted as 60): 386.7 J/(mol K)
Rotational constants (GHz): 3.676, 0.525, 0.501

14
FC(F)c1ccc(Cl)cn1 C6H4ClF2N
C -0.787 0.684 -0.236
H -1.370 1.266 -0.934
C 0.765 -0.836 1.413
H 1.431 -0.837 -2.346
C -0.254 -0.063 1.955
C 0.256 -0.117 -0.690
C 0.586 -0.182 -2.153
F 0.870 1.062 -2.624
H -1.846 1.316 1.535
N 1.019 -0.864 0.104
C -1.050 0.713 1.123
H 1.389 -1.444 2.053
Cl -0.519 -0.075 3.658
F -0.490 -0.622 -2.858

## FC(F)c1ccc(Nc2ccccc2)cc1, C13H11F2N

Vibrational wavenumbers, cm⁻¹: 18, 22, 47, 79, 118, 166, 223, 249, 289, 332, 348, 412, 414, 419, 466, 496, 507, 548, 611, 624, 646, 672, 708, 716, 763, 821, 825, 835, 851, 888, 897, 917, 969, 980, 986, 1000, 1016, 1033, 1049, 1101, 1105, 1109, 1147, 1172, 1197, 1204, 1253, 1266, 1267, 1323, 1338, 1352, 1361, 1398, 1404, 1434, 1482, 1530, 1545, 1570, 1632, 1642, 1651, 1670, 3081, 3172, 3174, 3186, 3195, 3196, 3205, 3208, 3212, 3220, 3634
Zero-point energy: 132.4 kcal/mol
Entropy at 298.15 K (vibrations below 60 cm^-1 counted as 60): 483.6 J/(mol K)
Rotational constants (GHz): 1.740, 0.206, 0.190

27
FC(F)c1ccc(Nc2ccccc2)cc1 C13H11F2N
C 0.808 0.446 -0.553
C -1.917 -0.425 0.397
F 5.471 0.211 0.264
C -3.151 -1.040 -1.583
C -1.952 -0.980 -0.884
C 0.538 -0.070 0.717
F 4.764 0.718 -1.747
H 4.795 1.999 -0.242
C 1.603 -0.250 1.609
C 2.898 0.073 1.243
H 0.004 0.624 -1.250
H 2.306 1.149 -1.904
N -0.742 -0.392 1.156
H 3.706 -0.079 1.944
H -5.210 0.319 0.731
H 1.405 -0.654 2.594
C 2.112 0.755 -0.917
H -0.876 -0.333 2.149
C -3.103 0.042 0.967
C -4.331 -0.574 -1.014
H -5.261 -0.630 -1.561
C 3.166 0.567 -0.031
C -4.301 -0.043 0.271
H -3.079 0.475 1.959
H -3.162 -1.471 -2.574
C 4.559 0.950 -0.422
H -1.050 -1.385 -1.319